Computed reaction energies (isolated molecules, 298.15 K, ±0.6 kcal/mol)

reaction,type,ΔH (kcal/mol)
C#CC (propyne) + CC(C)CCCO ⇌ C#CC(CO)CC(C)C + C (methane),reverse of the exchange of groups with methane,-5.1
C#CC(Cl)(CO)CC(C)C + Cl (hydrogen chloride) ⇌ C#CC(CO)CC(C)C + ClCl (chlorine),reverse of the chlorination of a saturated carbon,27.8
C#CC(CO)CCC + CC (ethane) ⇌ C#CC(CO)CC(C)C + C (methane),reverse of the exchange of groups with methane,-4.6
C#CC(=C)CC(C)C + O (water) ⇌ C#CC(CO)CC(C)C,reverse of the loss of water,-5.9
C#CC(C=O)CC(C)C + [H][H] (hydrogen) ⇌ C#CC(CO)CC(C)C,reverse of the loss of hydrogen from the alcohol,-19.3
C#CC(CO)CC(C)CCl + Cl (hydrogen chloride) ⇌ C#CC(CO)CC(C)C + ClCl (chlorine),reverse of the chlorination of a saturated carbon,27.9
C=CC(CO)CC(C)C ⇌ C#CC(CO)CC(C)C + [H][H] (hydrogen),reverse of the hydrogenation of the C#C bond to C=C,38.6